**Electron affinities of radicals, calculated (gas phase, 298.15 K, ±2 kJ/mol)**

radical: anion; electron affinity (kJ/mol)
COCNC(=O)[C](N)C(F)(F)F: COCNC(=O)[C-](N)C(F)(F)F; 186
CC(=O)C(C=O)Cc1ccc([NH])cc1: CC(=O)C(C=O)Cc1ccc([NH-])cc1; 194
[CH2]C(=O)Nc1nc(N(C)C)co1: [CH2-]C(=O)Nc1nc(N(C)C)co1; 197
COCNC(=O)C([NH])C(F)(F)F: COCNC(=O)C([NH-])C(F)(F)F; 222
[CH2]C(=O)C(C=O)Cc1ccc(N)cc1: [CH2-]C(=O)C(C=O)Cc1ccc(N)cc1; 233
CC#CCC(=C=O)C[O]: CC#CCC(=C=O)C[O-]; 233
[CH2]C(=O)Nc1cc(S(C)(=O)=O)ccn1: [CH2-]C(=O)Nc1cc(S(C)(=O)=O)ccn1; 234
CC(=O)[N]c1nc(N(C)C)co1: CC(=O)[N-]c1nc(N(C)C)co1; 242
[CH2]S(=O)(=O)c1ccnc(NC(C)=O)c1: [CH2-]S(=O)(=O)c1ccnc(NC(C)=O)c1; 263
CC(=O)[C](C=O)Cc1ccc(N)cc1: CC(=O)[C-](C=O)Cc1ccc(N)cc1; 266
COC(=O)[CH]C(=O)C=CCC(C)C: COC(=O)[CH-]C(=O)C=CCC(C)C; 286
[CH2]C(=O)OC(=O)CC(=O)C(C)=O: [CH2-]C(=O)OC(=O)CC(=O)C(C)=O; 291
[CH2]C(=O)C(=O)CC(=O)OC(C)=O: [CH2-]C(=O)C(=O)CC(=O)OC(C)=O; 295
C=Cc1ccc2c(c1)[N]C(Cc1ccccc1)=N2: C=Cc1ccc2nc(Cc3ccccc3)[n-]c2c1; 308
CN(C)COC(=O)[CH]C(=O)O: CN(C)COC(=O)[CH-]C(=O)O; 315
C1CC2=C(CS1)[N]N=N2: C1Cc2nn[n-]c2CS1; 325
CC(=O)[N]c1cc(S(C)(=O)=O)ccn1: CC(=O)[N-]c1cc(S(C)(=O)=O)ccn1; 331
COC[N]C(=O)C(N)C(F)(F)F: COC[N-]C(=O)C(N)C(F)(F)F; 331
CC(=O)OC(=O)[CH]C(=O)C(C)=O: CC(=O)OC(=O)[CH-]C(=O)C(C)=O; 342
CN(C)COC(=O)CC([O])=O: CN(C)COC(=O)CC(=O)[O-]; 380